Calculated bond lengths and angles of C(#C[C@@H]1SCC[C@H]2CCC[C@H]21)c1ccccc1 (isolated molecules, atoms numbered as in the SMILES, hydrogens last):

bond: length (Å)
- C1#C2: 1.209
- C2-C3: 1.457
- C3-S4: 1.827
- S4-C5: 1.827
- C5-C6: 1.521
- C6-C7: 1.522
- C7-C8: 1.537
- C8-C9: 1.526
- C9-C10: 1.525
- C10-C11: 1.536
- C1-C12: 1.430
- C12:C13: 1.399
- C13:C14: 1.388
- C14:C15: 1.391
- C15:C16: 1.391
- C16:C17: 1.388
- C11-C3: 1.528
- C17:C12: 1.399
- C11-C7: 1.560

angle: value (degrees)
- C2-C1-C12: 179.8
- C1-C2-C3: 178.2
- C2-C3-S4: 107.0
- C2-C3-C11: 111.6
- S4-C3-C11: 111.7
- C3-S4-C5: 100.1
- S4-C5-C6: 113.0
- C5-C6-C7: 112.7
- C6-C7-C8: 112.9
- C6-C7-C11: 113.8
- C8-C7-C11: 105.3
- C7-C8-C9: 104.6
- C8-C9-C10: 102.4
- C9-C10-C11: 103.9